Tautomeric equilibria, calculated (isolated molecules, 298.15 K, from a machine-learned potential, ±0.4 kcal/mol):

tautomer A: tautomer B; ΔH (A to B) (kcal/mol); ΔG (A to B) (kcal/mol)
O=C(C1CO1)C(F)(F)F: OC(=C1CO1)C(F)(F)F; 14.2; 14.1
O=C(C1CO1)C1CO1: OC(=C1CO1)C1CO1; 18.2; 18.3
O=C(C1CO1)[N+](=O)[O-]: O=[N+]([O-])C(O)=C1CO1; 14.9; 15.5
O=C(CCO)C1CO1: OCC=C(O)C1CO1; 10.1; 9.8
O=C(CCO)C1CO1: OCCC(O)=C1CO1; 22.2; 21.5